Calculated bond lengths and angles of Nc1ccc([C@@H]2C=CCC[C@@H]2CCl)cc1 (gas phase, atoms numbered as in the SMILES, hydrogens last)

bond      length (Å)
N1-C2     1.398
C2:C3     1.395
C3:C4     1.389
C4:C5     1.396
C5-C6     1.518
C6-C7     1.505
C7=C8     1.335
C8-C9     1.501
C9-C10    1.525
C10-C11   1.527
C11-C12   1.514
C12-Cl13  1.793
C5:C14    1.397
C14:C15   1.388
C15:C2    1.396
C11-C6    1.544

angle      value (degrees)
N1-C2-C3   120.8
N1-C2-C15  120.7
C3-C2-C15  118.4
C2-C3-C4   120.6
C3-C4-C5   121.5
C4-C5-C6   122.3
C4-C5-C14  117.4
C6-C5-C14  120.3
C5-C6-C7   111.4
C5-C6-C11  113.8
C7-C6-C11  109.5
C6-C7-C8   124.0
C7-C8-C9   123.6
C8-C9-C10  112.0